# Computed electron affinities of radicals (isolated molecules, 298.15 K, from a machine-learned potential, ±0.5 kcal/mol)

| radical | anion | electron affinity (kcal/mol) |
| --- | --- | --- |
| [C]#CCN(C(=O)O)C(=O)O | [C-]#CCN(C(=O)O)C(=O)O | 97.0 |
| C#CCN(C([O])=O)C(=O)O | C#CCN(C(=O)[O-])C(=O)O | 113.0 |
| [C]#CCN(C(=O)O)N(C)C | [C-]#CCN(C(=O)O)N(C)C | 81.4 |
| C#CCN(C([O])=O)N(C)C | C#CCN(C(=O)[O-])N(C)C | 83.5 |
| [C]#CCN(S)C(=O)O | [C-]#CCN(S)C(=O)O | 84.1 |
| C#CCN([S])C(=O)O | C#CCN([S-])C(=O)O | 60.9 |